# Bond lengths and angles of CC(=S)OCO (calculated, isolated molecules, atoms numbered as in the SMILES, hydrogens last)

| bond | length (Å) |
| --- | --- |
| C1-C2 | 1.495 |
| C2=S3 | 1.638 |
| C2-O4 | 1.328 |
| O4-C5 | 1.445 |
| C5-O6 | 1.374 |
| C1-H7 | 1.089 |
| C1-H8 | 1.090 |
| C1-H9 | 1.083 |
| C5-H10 | 1.083 |
| C5-H11 | 1.090 |
| O6-H12 | 0.965 |

| angle | value (degrees) |
| --- | --- |
| C1-C2-S3 | 124.1 |
| C1-C2-O4 | 110.3 |
| S3-C2-O4 | 125.5 |
| C2-O4-C5 | 117.7 |
| O4-C5-O6 | 112.5 |